Conformers (computed, isolated molecules, atoms numbered as in the SMILES, hydrogens last, machine-learned potential, ±0.004 eV)

CC(=O)CC(=O)NCC1CC1:

| conformer | shape | energy above the lowest (eV) |
| --- | --- | --- |
| 1 | C1-C2-C4-C5 -157°; C2-C4-C5-O6 161°; C4-C5-N7-C8 -178°; C5-N7-C8-C9 94°; N7-C8-C9-C10 -150°; hydrogen bond N7-H···O3 1.94 Å | 0.000 |
| 2 | C1-C2-C4-C5 -154°; C2-C4-C5-O6 154°; C4-C5-N7-C8 178°; C5-N7-C8-C9 -80°; N7-C8-C9-C10 -82°; hydrogen bond N7-H···O3 1.95 Å | 0.004 |
| 3 | C1-C2-C4-C5 148°; C2-C4-C5-O6 -148°; C4-C5-N7-C8 -179°; C5-N7-C8-C9 -157°; N7-C8-C9-C10 -150°; hydrogen bond N7-H···O3 1.98 Å | 0.009 |
| 4 | C1-C2-C4-C5 -131°; C2-C4-C5-O6 144°; C4-C5-N7-C8 180°; C5-N7-C8-C9 -141°; N7-C8-C9-C10 -80°; hydrogen bond N7-H···O3 2.01 Å | 0.017 |

CC(=O)CC(=O)NCCCO:

| conformer | shape | energy above the lowest (eV) |
| --- | --- | --- |
| 1 | C1-C2-C4-C5 -153°; C2-C4-C5-O6 155°; C4-C5-N7-C8 -178°; C5-N7-C8-C9 -92°; N7-C8-C9-C10 61°; hydrogen bond N7-H···O3 1.94 Å; hydrogen bond O11-H···O6 1.92 Å | 0.000 |
| 2 | C1-C2-C4-C5 101°; C2-C4-C5-O6 -78°; C4-C5-N7-C8 -156°; C5-N7-C8-C9 83°; N7-C8-C9-C10 69°; hydrogen bond N7-H···O11 2.15 Å; hydrogen bond O11-H···O3 2.03 Å | 0.081 |
| 3 | C1-C2-C4-C5 -151°; C2-C4-C5-O6 155°; C4-C5-N7-C8 -180°; C5-N7-C8-C9 78°; N7-C8-C9-C10 -178°; hydrogen bond N7-H···O3 1.96 Å | 0.204 |

CC(=O)CC(=O)NCN:

| conformer | shape | energy above the lowest (eV) |
| --- | --- | --- |
| 1 | C1-C2-C4-C5 144°; C2-C4-C5-O6 -150°; C4-C5-N7-C8 -180°; C5-N7-C8-N9 -71°; N7-C8-N9-H18 -57°; hydrogen bond N7-H···O3 1.99 Å | 0.000 |
| 2 | C1-C2-C4-C5 -159°; C2-C4-C5-O6 164°; C4-C5-N7-C8 -179°; C5-N7-C8-N9 70°; N7-C8-N9-H18 -61°; hydrogen bond N7-H···O3 1.94 Å | 0.001 |
| 3 | C1-C2-C4-C5 139°; C2-C4-C5-O6 -146°; C4-C5-N7-C8 -179°; C5-N7-C8-N9 -70°; N7-C8-N9-H18 62°; hydrogen bond N7-H···O3 2.01 Å | 0.001 |
| 4 | C1-C2-C4-C5 132°; C2-C4-C5-O6 -137°; C4-C5-N7-C8 -175°; C5-N7-C8-N9 70°; N7-C8-N9-H18 168°; hydrogen bond N7-H···O3 2.02 Å | 0.063 |
| 5 | C1-C2-C4-C5 83°; C2-C4-C5-O6 -75°; C4-C5-N7-C8 -9°; C5-N7-C8-N9 -74°; N7-C8-N9-H18 62°; hydrogen bond N9-H···O3 2.16 Å | 0.111 |

CC(=O)CC(=O)NC[N+](=O)[O-]:

| conformer | shape | energy above the lowest (eV) |
| --- | --- | --- |
| 1 | C1-C2-C4-C5 133°; C2-C4-C5-O6 -138°; C4-C5-N7-C8 -170°; C5-N7-C8-N9 74°; N7-C8-N9-O10 -177°; hydrogen bond N7-H···O3 1.96 Å | 0.000 |
| 2 | C1-C2-C4-C5 -147°; C2-C4-C5-O6 156°; C4-C5-N7-C8 -169°; C5-N7-C8-N9 80°; N7-C8-N9-O10 1°; hydrogen bond N7-H···O3 1.95 Å | 0.021 |

CC(=O)CC(=O)NCc1ccccc1:

| conformer | shape | energy above the lowest (eV) |
| --- | --- | --- |
| 1 | C1-C2-C4-C5 -137°; C2-C4-C5-O6 143°; C4-C5-N7-C8 176°; C5-N7-C8-C9 -89°; N7-C8-C9-C10 77°; hydrogen bond N7-H···O3 1.98 Å | 0.000 |
| 2 | C1-C2-C4-C5 145°; C2-C4-C5-O6 -148°; C4-C5-N7-C8 -177°; C5-N7-C8-C9 87°; N7-C8-C9-C10 96°; hydrogen bond N7-H···O3 1.95 Å | 0.000 |
| 3 | C1-C2-C4-C5 -152°; C2-C4-C5-O6 156°; C4-C5-N7-C8 178°; C5-N7-C8-C9 -87°; N7-C8-C9-C10 81°; hydrogen bond N7-H···O3 1.94 Å | 0.002 |
| 4 | C1-C2-C4-C5 -151°; C2-C4-C5-O6 150°; C4-C5-N7-C8 179°; C5-N7-C8-C9 159°; N7-C8-C9-C10 94°; hydrogen bond N7-H···O3 1.97 Å | 0.043 |
| 5 | C1-C2-C4-C5 -78°; C2-C4-C5-O6 78°; C4-C5-N7-C8 179°; C5-N7-C8-C9 94°; N7-C8-C9-C10 107° | 0.052 |

CC(=O)CCC(=O)NC[C@@H]1CO1:

| conformer | shape | energy above the lowest (eV) |
| --- | --- | --- |
| 1 | C1-C2-C4-C5 169°; C2-C4-C5-C6 -64°; C4-C5-C6-O7 -35°; C5-C6-N8-C9 -173°; C6-N8-C9-C10 97° | 0.000 |
| 2 | C1-C2-C4-C5 170°; C2-C4-C5-C6 -64°; C4-C5-C6-O7 -32°; C5-C6-N8-C9 -173°; C6-N8-C9-C10 100° | 0.000 |
| 3 | C1-C2-C4-C5 -180°; C2-C4-C5-C6 80°; C4-C5-C6-O7 95°; C5-C6-N8-C9 176°; C6-N8-C9-C10 87°; hydrogen bond N8-H···O3 2.10 Å | 0.024 |
| 4 | C1-C2-C4-C5 -169°; C2-C4-C5-C6 75°; C4-C5-C6-O7 79°; C5-C6-N8-C9 174°; C6-N8-C9-C10 129° | 0.027 |
| 5 | C1-C2-C4-C5 -174°; C2-C4-C5-C6 76°; C4-C5-C6-O7 83°; C5-C6-N8-C9 172°; C6-N8-C9-C10 -78°; hydrogen bond N8-H···O3 2.21 Å | 0.031 |